## Conformers, calculated (gas phase, atoms numbered as in the SMILES, hydrogens last, machine-learned potential, ±0.1 kcal/mol)

### CC(C)(C)[C@H]1CCN(Cc2ccccc2)C(=O)C1

| conformer | shape | ΔE (kcal/mol) |
| --- | --- | --- |
| 1 | C1-C2-C5-C6 -53°; C7-N8-C9-C10 76°; N8-C9-C10-C11 62° | 0.00 |
| 2 | C1-C2-C5-C6 -54°; C7-N8-C9-C10 -70°; N8-C9-C10-C11 -72° | 0.01 |
| 3 | C1-C2-C5-C6 67°; C7-N8-C9-C10 -68°; N8-C9-C10-C11 -63° | 0.03 |
| 4 | C1-C2-C5-C6 69°; C7-N8-C9-C10 75°; N8-C9-C10-C11 57° | 0.04 |

### CC(C)(C)[C@H]1CCN(Cl)C(=O)C1

| conformer | shape | ΔE (kcal/mol) |
| --- | --- | --- |
| 1 | C1-C2-C5-C6 -57° | 0.00 |
| 2 | C1-C2-C5-C6 171° | 2.86 |

### CC(C)(C)[C@H]1CCN(S(C)(=O)=O)C(=O)C1

| conformer | shape | ΔE (kcal/mol) |
| --- | --- | --- |
| 1 | C1-C2-C5-C6 67°; C7-N8-S9-C10 130° | 0.00 |
| 2 | C1-C2-C5-C6 -52°; C7-N8-S9-C10 -113° | 0.17 |

### CC(C)(C)[C@H]1CCN(c2ccccc2)C(=O)C1

| conformer | shape | ΔE (kcal/mol) |
| --- | --- | --- |
| 1 | C1-C2-C5-C6 -173°; C7-N8-C9-C10 -33° | 0.00 |
| 2 | C1-C2-C5-C6 67°; C7-N8-C9-C10 -114° | 0.45 |
| 3 | C1-C2-C5-C6 171°; C7-N8-C9-C10 -146° | 1.51 |

### CC(C)(C)N1CC[C@H](Br)CC1=O

| conformer | shape | ΔE (kcal/mol) |
| --- | --- | --- |
| 1 | C1-C2-N5-C6 -141° | 0.00 |
| 2 | C1-C2-N5-C6 -98° | 0.24 |
| 3 | C1-C2-N5-C6 -20° | 2.39 |
| 4 | C1-C2-N5-C6 -102° | 2.93 |

### CC(C)(C)N1CC[C@H](C(=O)O)CC1=O

| conformer | shape | ΔE (kcal/mol) |
| --- | --- | --- |
| 1 | C1-C2-N5-C6 -100°; C7-C8-C9-O10 -9°; C8-C9-O11-H29 178° | 0.00 |
| 2 | C1-C2-N5-C6 -137°; C7-C8-C9-O10 -103°; C8-C9-O11-H29 -178° | 0.19 |
| 3 | C1-C2-N5-C6 -22°; C7-C8-C9-O10 5°; C8-C9-O11-H29 -180° | 0.49 |
| 4 | C1-C2-N5-C6 -100°; C7-C8-C9-O10 114°; C8-C9-O11-H29 179° | 0.79 |